# Electron affinities of radicals, calculated (gas phase, 298.15 K, ±0.03 eV)

| radical | anion | electron affinity (eV) |
| --- | --- | --- |
| O=C(NCCc1ccccc1)OC[S] | O=C(NCCc1ccccc1)OC[S-] | 2.543 |
| O=C([N]CCc1ccccc1)OCS | O=C([N-]CCc1ccccc1)OCS | 3.111 |
| O=C([N]CCc1ccccc1)OCO | O=C([N-]CCc1ccccc1)OCO | 3.160 |
| O=C([N]CCc1ccccc1)OCF | O=C([N-]CCc1ccccc1)OCF | 3.168 |
| O=C([N]CCc1ccccc1)OCCl | O=C([N-]CCc1ccccc1)OCCl | 3.223 |
| O=C([N]CCc1ccccc1)OCC(F)(F)F | O=C([N-]CCc1ccccc1)OCC(F)(F)F | 3.244 |
| O=C([N]CCc1ccccc1)OCBr | O=C([N-]CCc1ccccc1)OCBr | 3.322 |